## Bond strengths (computed, isolated molecules, 298.15 K, machine-learned potential, ±2 kJ/mol)

### N#Cc1ccnc(C(=O)O)c1

| bond | radicals formed | bond dissociation enthalpy (kJ/mol) |
| --- | --- | --- |
| C-C | [C]#N + O=C(O)c1c[c]ccn1 | 542 |
| C-C | N#Cc1c[c]ncc1 + O=[C]O | 424 |
| C-O | N#Cc1ccnc([C]=O)c1 + [OH] | 471 |
| C-H | N#Cc1[c]cnc(C(=O)O)c1 + [H] | 486 |
| C-H | N#Cc1c[c]nc(C(=O)O)c1 + [H] | 460 |
| O-H | N#Cc1ccnc(C([O])=O)c1 + [H] | 473 |
| C-H | N#Cc1[c]c(C(=O)O)ncc1 + [H] | 493 |

### CC(=O)Nc1ccc2ccc([N+](=O)[O-])nc2c1

| bond | radicals formed | bond dissociation enthalpy (kJ/mol) |
| --- | --- | --- |
| C-C | [CH3] + O=[C]Nc1ccc2ccc([N+](=O)[O-])nc2c1 | 371 |
| C-N | C[C]=O + [NH]c1ccc2ccc([N+](=O)[O-])nc2c1 | 350 |
| C-N | CC([NH])=O + O=[N+]([O-])c1ccc2cc[c]cc2n1 | 463 |
| C-H | [CH2]C(=O)Nc1ccc2ccc([N+](=O)[O-])nc2c1 + [H] | 410 |
| N-H | CC(=O)[N]c1ccc2ccc([N+](=O)[O-])nc2c1 + [H] | 409 |
| C-H | CC(=O)Nc1[c]cc2ccc([N+](=O)[O-])nc2c1 + [H] | 474 |
| C-H | CC(=O)Nc1c[c]c2ccc([N+](=O)[O-])nc2c1 + [H] | 474 |
| C-H | CC(=O)Nc1ccc2[c]cc([N+](=O)[O-])nc2c1 + [H] | 475 |
| C-H | CC(=O)Nc1ccc2c[c]c([N+](=O)[O-])nc2c1 + [H] | 483 |
| C-H | CC(=O)Nc1[c]c2nc([N+](=O)[O-])ccc2cc1 + [H] | 486 |
| C-N | CC(=O)Nc1ccc2cc[c]nc2c1 + O=[N+][O-] | 275 |

### O=C(CC1CO1)SCc1ccc(C(F)(F)F)cc1

| bond | radicals formed | bond dissociation enthalpy (kJ/mol) |
| --- | --- | --- |
| C-C | O=[C]SCc1ccc(C(F)(F)F)cc1 + [CH2]C1CO1 | 337 |
| C-C | [CH2]C(=O)SCc1ccc(C(F)(F)F)cc1 + [CH]1CO1 | 378 |
| C-S | O=[C]CC1CO1 + FC(F)(F)c1ccc(C[S])cc1 | 323 |
| C-S | O=C([S])CC1CO1 + [CH2]c1ccc(C(F)(F)F)cc1 | 276 |
| C-C | [CH2]SC(=O)CC1CO1 + FC(F)(F)c1cc[c]cc1 | 410 |
| C-C | O=C(CC1CO1)SCc1cc[c]cc1 + F[C](F)F | 464 |
| C-F | O=C(CC1CO1)SCc1ccc([C](F)F)cc1 + [F] | 498 |
| C-H | O=C([CH]C1CO1)SCc1ccc(C(F)(F)F)cc1 + [H] | 382 |
| C-H | O=C(C[C]1CO1)SCc1ccc(C(F)(F)F)cc1 + [H] | 436 |
| C-H | O=C(CC1[CH]O1)SCc1ccc(C(F)(F)F)cc1 + [H] | 435 |
| C-H | O=C(CC1CO1)S[CH]c1ccc(C(F)(F)F)cc1 + [H] | 357 |
| C-H | O=C(CC1CO1)SCc1[c]cc(C(F)(F)F)cc1 + [H] | 474 |
| C-H | O=C(CC1CO1)SCc1c[c]c(C(F)(F)F)cc1 + [H] | 477 |

### COc1csc(NC(C)=O)n1

| bond | radicals formed | bond dissociation enthalpy (kJ/mol) |
| --- | --- | --- |
| C-O | [CH3] + CC(=O)Nc1nc([O])cs1 | 245 |
| C-O | C[O] + CC(=O)Nc1n[c]cs1 | 437 |
| C-N | COc1cs[c]n1 + CC([NH])=O | 472 |
| C-N | COc1csc([NH])n1 + C[C]=O | 314 |
| C-C | COc1csc(N[C]=O)n1 + [CH3] | 379 |
| C-H | [CH2]Oc1csc(NC(C)=O)n1 + [H] | 410 |
| C-H | COc1[c]sc(NC(C)=O)n1 + [H] | 498 |
| N-H | COc1csc([N]C(C)=O)n1 + [H] | 368 |
| C-H | [CH2]C(=O)Nc1nc(OC)cs1 + [H] | 409 |

### c1ccc(Cc2c[nH]c(-c3ccccc3)n2)cc1

| bond | radicals formed | bond dissociation enthalpy (kJ/mol) |
| --- | --- | --- |
| C-C | [c]1ccccc1 + [CH2]c1c[nH]c(-c2ccccc2)n1 | 386 |
| C-C | [CH2]c1ccccc1 + [c]1c[nH]c(-c2ccccc2)n1 | 408 |
| C-C | [c]1nc(Cc2ccccc2)c[nH]1 + [c]1ccccc1 | 521 |
| C-H | [c]1ccc(Cc2c[nH]c(-c3ccccc3)n2)cc1 + [H] | 472 |
| C-H | [c]1cccc(Cc2c[nH]c(-c3ccccc3)n2)c1 + [H] | 470 |
| C-H | [c]1ccccc1Cc1c[nH]c(-c2ccccc2)n1 + [H] | 472 |
| C-H | [CH](c1ccccc1)c1c[nH]c(-c2ccccc2)n1 + [H] | 340 |
| C-H | [c]1[nH]c(-c2ccccc2)nc1Cc1ccccc1 + [H] | 506 |
| N-H | C1=C(Cc2ccccc2)N=C(c2ccccc2)[N]1 + [H] | 365 |
| C-H | [c]1ccccc1-c1nc(Cc2ccccc2)c[nH]1 + [H] | 466 |
| C-H | [c]1cccc(-c2nc(Cc3ccccc3)c[nH]2)c1 + [H] | 471 |
| C-H | [c]1ccc(-c2nc(Cc3ccccc3)c[nH]2)cc1 + [H] | 473 |

### C=CCc1cccc(C=C)c1

| bond | radicals formed | bond dissociation enthalpy (kJ/mol) |
| --- | --- | --- |
| C-C | [CH]=C + [CH2]c1cccc(C=C)c1 | 369 |
| C-C | [CH2]C=C + C=Cc1c[c]ccc1 | 369 |
| C-C | C=CCc1c[c]ccc1 + [CH]=C | 484 |
| C-H | [CH]=CCc1cccc(C=C)c1 + [H] | 466 |
| C-H | C=[C]Cc1cccc(C=C)c1 + [H] | 451 |
| C-H | C=C[CH]c1cccc(C=C)c1 + [H] | 342 |
| C-H | C=CCc1[c]ccc(C=C)c1 + [H] | 473 |
| C-H | C=CCc1c[c]cc(C=C)c1 + [H] | 471 |
| C-H | C=CCc1cc[c]c(C=C)c1 + [H] | 470 |
| C-H | C=[C]c1cccc(CC=C)c1 + [H] | 432 |
| C-H | [CH]=Cc1cccc(CC=C)c1 + [H] | 464 |
| C-H | C=CCc1[c]c(C=C)ccc1 + [H] | 469 |

### COC(=O)COC(=O)C(O)C(C)=O

| bond | radicals formed | bond dissociation enthalpy (kJ/mol) |
| --- | --- | --- |
| C-O | [CH3] + CC(=O)C(O)C(=O)OCC([O])=O | 382 |
| C-O | C[O] + CC(=O)C(O)C(=O)OC[C]=O | 422 |
| C-C | CO[C]=O + [CH2]OC(=O)C(O)C(C)=O | 387 |
| C-O | [CH2]C(=O)OC + CC(=O)C(O)C([O])=O | 357 |
| C-O | COC(=O)C[O] + CC(=O)C(O)[C]=O | 427 |
| C-C | COC(=O)CO[C]=O + CC(=O)[CH]O | 311 |
| C-O | COC(=O)COC(=O)[CH]C(C)=O + [OH] | 370 |
| C-C | COC(=O)COC(=O)[CH]O + C[C]=O | 286 |
| C-C | COC(=O)COC(=O)C(O)[C]=O + [CH3] | 370 |
| C-H | [CH2]OC(=O)COC(=O)C(O)C(C)=O + [H] | 420 |
| C-H | COC(=O)[CH]OC(=O)C(O)C(C)=O + [H] | 405 |
| C-H | COC(=O)COC(=O)[C](O)C(C)=O + [H] | 336 |
| O-H | COC(=O)COC(=O)C([O])C(C)=O + [H] | 453 |
| C-H | [CH2]C(=O)C(O)C(=O)OCC(=O)OC + [H] | 405 |